# Conformers (computed, gas phase, atoms numbered as in the SMILES, hydrogens last, ±0.1 kcal/mol)

## C=C[C@@H](N/C=C/C(=O)OC)c1ccc(F)cc1

| conformer | shape | energy above the lowest (kcal/mol) |
| --- | --- | --- |
| 1 | C1-C2-C3-N4 -5°; C2-C3-N4-C5 -82°; C3-N4-C5-C6 13°; C5-C6-C7-O8 177°; C6-C7-O9-C10 179° | 0.00 |
| 2 | C1-C2-C3-N4 118°; C2-C3-N4-C5 -165°; C3-N4-C5-C6 -12°; C5-C6-C7-O8 -179°; C6-C7-O9-C10 -180° | 0.25 |
| 3 | C1-C2-C3-N4 -144°; C2-C3-N4-C5 -79°; C3-N4-C5-C6 8°; C5-C6-C7-O8 0°; C6-C7-O9-C10 -180° | 0.61 |
| 4 | C1-C2-C3-N4 -1°; C2-C3-N4-C5 -74°; C3-N4-C5-C6 163°; C5-C6-C7-O8 -2°; C6-C7-O9-C10 -179° | 0.65 |
| 5 | C1-C2-C3-N4 122°; C2-C3-N4-C5 -57°; C3-N4-C5-C6 -158°; C5-C6-C7-O8 0°; C6-C7-O9-C10 179° | 0.82 |

## C=C[C@@H](N/C=C/C(C)(C)C)C(=O)O

| conformer | shape | energy above the lowest (kcal/mol) |
| --- | --- | --- |
| 1 | C1-C2-C3-N4 9°; C2-C3-N4-C5 -172°; C3-N4-C5-C6 16°; C5-C6-C7-C8 125°; C2-C3-C11-O12 -99° | 0.00 |
| 2 | C1-C2-C3-N4 -111°; C2-C3-N4-C5 -174°; C3-N4-C5-C6 15°; C5-C6-C7-C8 -119°; C2-C3-C11-O12 -86° | 0.00 |
| 3 | C1-C2-C3-N4 -7°; C2-C3-N4-C5 -82°; C3-N4-C5-C6 -149°; C5-C6-C7-C8 -3°; C2-C3-C11-O12 -130° | 0.63 |
| 4 | C1-C2-C3-N4 6°; C2-C3-N4-C5 -163°; C3-N4-C5-C6 -135°; C5-C6-C7-C8 117°; C2-C3-C11-O12 -102° | 0.63 |
| 5 | C1-C2-C3-N4 17°; C2-C3-N4-C5 57°; C3-N4-C5-C6 16°; C5-C6-C7-C8 -119°; C2-C3-C11-O12 24° | 1.88 |

## C=C[C@@H](N/C=C/C(C)(C)C)C(C)(C)C

| conformer | shape | energy above the lowest (kcal/mol) |
| --- | --- | --- |
| 1 | C1-C2-C3-N4 -7°; C2-C3-N4-C5 -73°; C3-N4-C5-C6 147°; C5-C6-C7-C8 2°; C2-C3-C11-C12 51° | 0.00 |
| 2 | C1-C2-C3-N4 -9°; C2-C3-N4-C5 -72°; C3-N4-C5-C6 -10°; C5-C6-C7-C8 117°; C2-C3-C11-C12 168° | 0.01 |
| 3 | C1-C2-C3-N4 119°; C2-C3-N4-C5 -71°; C3-N4-C5-C6 -15°; C5-C6-C7-C8 -124°; C2-C3-C11-C12 54° | 0.07 |
| 4 | C1-C2-C3-N4 114°; C2-C3-N4-C5 -68°; C3-N4-C5-C6 143°; C5-C6-C7-C8 -116°; C2-C3-C11-C12 54° | 0.15 |
| 5 | C1-C2-C3-N4 122°; C2-C3-N4-C5 -122°; C3-N4-C5-C6 -22°; C5-C6-C7-C8 121°; C2-C3-C11-C12 -60° | 0.59 |

## C=C[C@@H](N/C=C\C(C)(C)C)C(C)C

| conformer | shape | energy above the lowest (kcal/mol) |
| --- | --- | --- |
| 1 | C1-C2-C3-N4 -7°; C2-C3-N4-C5 -70°; C3-N4-C5-C6 162°; C5-C6-C7-C8 178°; C2-C3-C11-C12 173° | 0.00 |
| 2 | C1-C2-C3-N4 9°; C2-C3-N4-C5 -164°; C3-N4-C5-C6 -155°; C5-C6-C7-C8 -178°; C2-C3-C11-C12 68° | 0.08 |
| 3 | C1-C2-C3-N4 7°; C2-C3-N4-C5 -149°; C3-N4-C5-C6 -159°; C5-C6-C7-C8 6°; C2-C3-C11-C12 -66° | 0.49 |
| 4 | C1-C2-C3-N4 112°; C2-C3-N4-C5 -65°; C3-N4-C5-C6 155°; C5-C6-C7-C8 107°; C2-C3-C11-C12 178° | 0.56 |
| 5 | C1-C2-C3-N4 -18°; C2-C3-N4-C5 -166°; C3-N4-C5-C6 161°; C5-C6-C7-C8 175°; C2-C3-C11-C12 -64° | 1.13 |

## C=C[C@@H](N/C=C\C(C)(C)C)C(F)F

| conformer | shape | energy above the lowest (kcal/mol) |
| --- | --- | --- |
| 1 | C1-C2-C3-N4 13°; C2-C3-N4-C5 -163°; C3-N4-C5-C6 -148°; C5-C6-C7-C8 -179°; C2-C3-C11-F12 -59° | 0.00 |
| 2 | C1-C2-C3-N4 14°; C2-C3-N4-C5 69°; C3-N4-C5-C6 151°; C5-C6-C7-C8 59°; C2-C3-C11-F12 174° | 0.90 |
| 3 | C1-C2-C3-N4 129°; C2-C3-N4-C5 -62°; C3-N4-C5-C6 -149°; C5-C6-C7-C8 126°; C2-C3-C11-F12 -176° | 0.92 |
| 4 | C1-C2-C3-N4 -134°; C2-C3-N4-C5 61°; C3-N4-C5-C6 146°; C5-C6-C7-C8 -10°; C2-C3-C11-F12 -177° | 1.80 |
| 5 | C1-C2-C3-N4 121°; C2-C3-N4-C5 -68°; C3-N4-C5-C6 150°; C5-C6-C7-C8 -8°; C2-C3-C11-F12 -69° | 1.92 |

## C=C[C@@H](N/C=C/C(C)(C)C)C1CC1

| conformer | shape | energy above the lowest (kcal/mol) |
| --- | --- | --- |
| 1 | C1-C2-C3-N4 135°; C2-C3-N4-C5 -80°; C3-N4-C5-C6 15°; C5-C6-C7-C8 4°; C2-C3-C11-C12 157° | 0.00 |
| 2 | C1-C2-C3-N4 124°; C2-C3-N4-C5 -67°; C3-N4-C5-C6 -142°; C5-C6-C7-C8 -4°; C2-C3-C11-C12 155° | 0.19 |
| 3 | C1-C2-C3-N4 -120°; C2-C3-N4-C5 -136°; C3-N4-C5-C6 -20°; C5-C6-C7-C8 120°; C2-C3-C11-C12 -79° | 0.85 |
| 4 | C1-C2-C3-N4 120°; C2-C3-N4-C5 -178°; C3-N4-C5-C6 139°; C5-C6-C7-C8 124°; C2-C3-C11-C12 146° | 0.96 |
| 5 | C1-C2-C3-N4 8°; C2-C3-N4-C5 -167°; C3-N4-C5-C6 -142°; C5-C6-C7-C8 118°; C2-C3-C11-C12 152° | 1.02 |